# Geometry (calculated, gas phase, Å, at the energy minimum)

16
C8H7Br
H 2.58 -1.52 -0.63
H 0.61 1.02 2.67
H 0.09 -1.20 -2.39
C -1.84 1.02 0.33
C -1.17 1.29 1.51
H -1.72 0.03 -1.57
H 2.27 -2.19 -2.32
C 0.08 -0.26 -0.44
C 0.70 -1.06 -1.50
C 0.11 0.80 1.74
H -2.84 1.40 0.16
C -1.21 0.25 -0.64
H 1.72 -0.34 0.95
C 0.73 0.04 0.76
C 1.91 -1.62 -1.48
Br -2.02 2.34 2.84
SMILES: C=Cc1ccc(Br)cc1

25
C10H11NO3
C -0.44 0.56 -1.07
C -0.28 -2.12 1.62
C 1.55 1.92 3.37
O -0.43 1.78 -1.13
O 1.21 0.56 3.53
C 0.39 0.56 1.24
C -0.86 0.43 -3.45
H 2.28 2.06 2.57
H -1.02 -2.08 -0.39
C 0.64 -0.06 2.46
H -1.79 1.01 -3.48
H -1.09 -0.23 -5.54
H -0.53 -1.19 -2.17
C 0.31 -1.41 2.65
H -0.06 1.14 -3.68
H 0.66 2.53 3.15
N -0.67 -0.19 -2.17
C -0.53 -1.51 0.39
H 0.61 1.59 1.06
H 1.98 2.24 4.31
C -0.19 -0.18 0.21
O -0.79 -1.79 -4.32
H 0.51 -1.86 3.61
H -0.54 -3.15 1.77
C -0.92 -0.61 -4.53
SMILES: COc1cccc(C(=O)NCC=O)c1

13
C4H6FNO
N -0.81 -2.34 -0.41
H -1.00 -0.11 0.30
H 1.56 1.61 0.60
O 0.83 -0.73 -0.40
C 0.31 -1.91 -0.79
H -1.39 2.24 0.01
C -0.34 2.43 0.18
C 0.50 1.44 0.43
H 1.01 -2.40 -1.47
C 0.06 0.02 0.50
H -1.00 -3.24 -0.84
H -0.01 3.46 0.13
F 0.30 -0.47 1.76
SMILES: C=C[C@H](F)OC=N

37
C15H19NO2
N 1.16 -1.01 1.37
C 1.74 -1.56 0.26
C -0.18 0.92 -2.62
H 0.09 2.19 1.16
C 1.18 0.42 1.62
H 1.08 -3.52 0.94
H 0.33 -0.13 -5.12
H 0.66 -3.09 -0.72
H -1.92 -0.83 0.35
C -0.13 1.12 1.18
O 2.43 -0.93 -0.50
H 0.32 1.41 -3.44
H -0.90 2.63 3.46
C -0.82 1.55 3.54
H 2.32 -3.52 -0.33
H -1.50 1.25 4.34
C 1.47 0.67 3.07
H -2.40 -1.54 -1.96
C -1.22 0.89 2.23
H 1.99 0.80 1.01
H 0.56 -1.59 1.93
H -1.36 -0.18 2.39
C 0.59 1.19 3.93
C -1.08 -0.12 -2.85
H -2.17 1.29 1.87
C 1.43 -3.02 0.04
C 0.09 1.31 -1.31
H 0.80 2.11 -1.15
C -1.70 -0.74 -1.77
O -1.41 -0.60 -4.08
H 2.47 0.40 3.41
H 0.89 1.36 4.95
H -0.99 1.05 -5.26
C -0.52 0.71 -0.22
H -1.13 -0.53 -6.06
C -1.42 -0.33 -0.47
C -0.76 -0.01 -5.19
SMILES: COc1ccc([C@H]2CCC=C[C@H]2NC(C)=O)cc1

22
C6H11BrO4
C 3.34 0.36 -0.81
H 4.15 0.70 -0.18
H -0.13 -2.11 0.12
H -1.27 -1.37 -1.77
Br -2.15 -1.15 2.03
C 0.26 -1.17 0.49
O 1.09 -0.63 -1.71
H -1.57 2.43 0.47
C -2.09 -0.91 -1.23
H -2.21 1.66 1.94
C -1.31 2.01 1.44
H -2.62 -1.64 -0.62
O -0.39 0.92 1.28
H 2.92 1.19 -1.38
O 2.36 -0.18 0.09
H 3.68 -0.40 -1.50
H -2.78 -0.44 -1.93
C -0.88 -0.19 0.69
O -1.61 0.15 -0.41
H 0.73 -1.33 1.45
C 1.26 -0.64 -0.51
H -0.79 2.74 2.05
SMILES: COC(=O)CC(Br)(OC)OC